Geometry, calculated (gas phase, Å, at the energy minimum)

53
C17H29FN4O2
H 1.8599 -0.8564 2.2021
O -1.3314 4.5829 -1.6154
O -3.1282 3.6364 -0.8675
C 4.0892 -2.2350 0.3200
H 0.4532 2.4972 1.5799
C 2.4797 -3.2065 1.5523
H -0.4513 1.4108 -3.1440
C 0.4826 -2.6386 0.1537
H -0.0267 -1.7289 2.0257
H -3.5366 -2.1980 -0.7372
F 0.1870 -0.2388 -1.7223
H 0.8136 2.3290 -1.4406
C -0.4218 -0.1818 0.5681
H 5.0441 -1.8945 -0.0405
C 2.8788 -2.0504 -0.3086
H 1.2012 0.2318 4.3132
H 4.5566 -3.3044 2.2314
N -2.2740 0.5167 -3.5893
H -0.2529 -0.0948 3.3853
H -1.3708 -2.0714 0.9833
H -3.0256 -1.0067 0.4506
H -1.4992 2.4036 0.4925
N -1.9184 3.6799 -1.0454
H 0.1153 -3.6478 0.3435
H -1.9294 -1.1103 -2.2525
H 2.0026 2.3674 0.7857
C 0.9561 2.0664 0.7091
H 1.6299 0.1589 0.0618
C 3.8348 -2.9726 1.5057
C 0.6714 0.4835 3.3953
H 1.8793 -3.7335 2.2741
H -1.8019 2.5260 -3.0683
H 0.5578 3.7864 -0.5013
H -1.1776 0.2843 1.2118
H 0.3561 -2.4446 -0.9049
C -1.1355 2.4872 -0.5312
C 1.5503 0.1861 2.1834
N 1.9041 -2.6385 0.4480
H -3.2537 0.7712 -3.5702
H -3.8103 -0.4804 -1.0341
C -0.3612 -1.6692 0.9911
H 2.6263 -1.5591 -1.2323
C -3.1045 -1.2063 -0.6167
H 0.3978 1.5362 3.4593
H -1.9960 0.5265 -4.5611
H 2.4747 0.7611 2.2734
N -1.7896 -1.1898 -1.2486
C 0.9375 0.5363 0.8132
H -2.6685 1.1682 -1.0916
C -1.4899 1.5047 -2.8389
C -0.9361 -0.0681 -0.8975
C -1.6079 1.2702 -1.3244
C 0.3589 2.7171 -0.5290
SMILES: CC[C@@H]1CC[C@@H]([N+](=O)[O-])[C@@H](CN)[C@](F)(NC)[C@H]1CCn1cccc1

53
C17H29FN4O2
H 1.8110 3.5238 -1.0623
N -1.6012 -3.0462 -2.0126
H 1.0767 -0.0124 -1.9442
C 1.1984 0.1096 -0.8612
H 3.9985 -0.3795 -1.1837
C 1.9652 1.4234 -0.6687
C -2.0435 -5.2263 -1.9518
N -0.3464 2.9847 3.3415
C 0.5043 3.0745 0.5425
C 2.0814 -1.0517 -0.3911
C -0.7261 2.2790 0.9715
H 0.0308 -4.4011 -1.8417
C 3.3253 -1.2321 -1.2554
H -0.8167 0.7589 -1.0035
C -3.2684 -4.5180 -2.0654
N 0.5208 0.4768 2.0422
H 0.1360 -1.9750 -2.2240
O -0.6715 4.8344 -0.4519
C -0.4715 0.7588 1.0734
H 0.7871 -1.6080 1.8592
H 3.0550 -1.3564 -2.3057
H 2.4559 1.4072 0.3068
H -3.5926 -2.3100 -2.1707
H 1.2539 3.0647 1.3297
H 0.1801 3.8440 3.2416
H -1.7918 3.8267 2.0090
H -2.1268 2.2056 2.5861
C 0.5301 -0.8679 2.6106
C -1.3303 2.8667 2.2584
H -1.4805 2.3972 0.1906
H 2.7576 1.4597 -1.4159
O 0.4741 5.2801 1.3329
C -2.9610 -3.1781 -2.0937
H 0.4527 1.1669 2.7848
H 1.2972 -0.9010 3.3811
H -0.8250 3.0415 4.2295
H 2.3785 -0.8740 0.6428
F -1.7464 0.2693 1.5139
C 1.1458 2.7041 -0.7851
H -0.4272 -1.1477 3.0539
C -0.9253 -1.2643 -0.4578
H -1.9125 -6.2933 -1.9142
H -4.2565 -4.9384 -2.1307
C -0.8838 -1.7955 -1.8871
H 0.3875 2.6380 -1.5660
H 1.5191 -1.9863 -0.4032
H -1.3297 -1.0696 -2.5707
C -0.2552 0.1109 -0.3214
H 3.8833 -2.1156 -0.9489
N 0.0699 4.5176 0.4631
H -0.4801 -2.0054 0.2048
C -1.0372 -4.2898 -1.9160
H -1.9690 -1.1806 -0.1654
SMILES: CC[C@@H]1CC[C@@H]([N+](=O)[O-])[C@H](CN)[C@](F)(NC)[C@@H]1CCn1cccc1

53
C17H29FN4O2
C -3.0092 0.5870 3.4880
H -4.0772 2.3985 2.7177
H -2.0727 1.6644 -3.0140
H 3.3120 -1.4932 1.9131
N -2.8928 -0.3859 1.4903
C -3.5280 0.8153 1.3138
C -2.5470 -1.3253 0.4432
H 0.8684 3.6775 0.0380
H -0.8680 -2.2019 -0.5358
O 4.9785 -1.4300 -0.1431
H -3.8871 1.1101 0.3434
H 0.1398 0.9172 -2.1670
H 1.9551 -0.6668 2.6552
H -0.3091 2.7620 0.9956
C 2.8910 -0.4949 -0.6488
C -1.4566 -0.3811 -2.6893
H 0.8576 -2.0153 -1.8169
H 1.4686 -1.6526 0.4363
N 3.8424 -1.6613 -0.5367
C -0.1836 -0.0911 -1.8871
C 1.9090 -0.6575 0.5152
C 0.3094 2.7468 0.0954
H -0.5575 -1.6634 1.0990
H -0.3445 2.7030 -0.7748
N 3.4410 0.6373 1.9794
C -1.0447 -1.3836 0.1657
H -2.9045 0.7630 4.5442
C -2.5727 -0.5274 2.8127
H 3.5037 0.9019 2.9517
O 3.4166 -2.7693 -0.8238
H -3.0997 -1.0329 -0.4477
C 0.9470 -1.0403 -2.3006
C 2.3362 -0.4538 -2.0732
H 3.0545 -0.9585 -2.7205
H 0.8498 -1.2286 -3.3714
H -2.8258 0.9308 -1.6082
C -2.4911 0.7352 -2.6256
H 2.0635 1.8432 0.6693
N 1.2652 1.6427 0.0757
C -3.6174 1.4432 2.5339
H -2.0501 -1.4009 3.1616
H -2.8984 -2.3165 0.7337
H 2.3206 0.5932 -2.3739
H -1.8972 -1.3298 -2.3714
C 2.6744 -0.6079 1.8452
H -1.1694 -0.5241 -3.7332
F 0.2409 0.4428 1.7855
H 4.3891 0.4986 1.6536
C -0.4540 -0.0671 -0.3713
H -1.1931 0.7138 -0.1778
H 3.5230 0.3694 -0.4774
H -3.3695 0.4902 -3.2216
C 0.7635 0.3738 0.4547
SMILES: CC[C@@H]1CC[C@H]([N+](=O)[O-])[C@@H](CN)[C@@](F)(NC)[C@@H]1CCn1cccc1